## Calculated bonds broken and formed (gas phase, 298.15 K, bond dissociation enthalpies in kcal/mol, ±0.6 kcal/mol)

CC(=O)c1cccc(C=CCO)c1 + ClCl (chlorine) -> CC(=O)c1cccc(Cl)c1 + OCC=CCl; broken C-C in CC(=O)c1cccc(C=CCO)c1 116.9, Cl-Cl in ClCl (chlorine) 57.8; formed C-Cl in CC(=O)c1cccc(Cl)c1 96.5, C-Cl in OCC=CCl 94.9; ΔH 174.7 - 191.4 = -16.7 kcal/mol